Computed isomers (isolated molecules, 298.15 K, ±1.6 kJ/mol)

**C7H9NO3**

| isomer | relative enthalpy (kJ/mol) |
| --- | --- |
| O=C(O)Cc1ccc(CO)[nH]1 | 0 |
| CC(=O)Oc1ccc(CO)[nH]1 | 51 |
| COC(=O)c1ccc(OC)[nH]1 | 65 |
| COCc1ccc(C(N)=O)o1 | 87 |

**C11H13N5**

| isomer | relative enthalpy (kJ/mol) |
| --- | --- |
| CN(C)c1c[nH]c(/N=C/c2cnccn2)c1 | 0 |
| CN(C)c1c[nH]c(/N=C\c2cnccn2)c1 | 30 |